Geometry (calculated, gas phase, Å, at the energy minimum):

19
C6H9NO2S
C -0.355 3.202 -0.393
H 2.155 2.465 -0.327
H 1.778 1.056 0.676
N -0.510 -0.342 -0.105
O -1.635 -1.188 -0.042
H 1.785 0.899 -1.068
H 0.843 -1.310 1.704
O -2.236 -3.295 0.072
H 0.334 4.031 -0.455
C 1.536 1.575 -0.251
C 0.085 1.941 -0.290
H -1.961 1.111 -0.240
H 0.733 -2.388 -0.598
H -1.413 3.426 -0.415
C -1.326 -2.521 0.050
C 0.126 -2.910 0.133
C -0.902 0.872 -0.210
S 0.796 -2.643 1.798
H 0.167 -3.981 -0.038
SMILES: C=C(C)/C=N/OC(=O)CS